Conformers of NC/C=C/C=C/c1ccco1, computed (gas phase, atoms numbered as in the SMILES, hydrogens last, from a machine-learned potential, ±0.004 eV)

conformer: shape | ΔE (eV)
- 1: H12-N1-C2-C3 177°; N1-C2-C3-C4 124°; C3-C4-C5-C6 180°; C5-C6-C7-C8 180° | 0.000
- 2: H12-N1-C2-C3 -53°; N1-C2-C3-C4 116°; C3-C4-C5-C6 -180°; C5-C6-C7-C8 180° | 0.000
- 3: H12-N1-C2-C3 59°; N1-C2-C3-C4 0°; C3-C4-C5-C6 -180°; C5-C6-C7-C8 180° | 0.003
- 4: H12-N1-C2-C3 176°; N1-C2-C3-C4 124°; C3-C4-C5-C6 -180°; C5-C6-C7-C8 1° | 0.050
- 5: H12-N1-C2-C3 59°; N1-C2-C3-C4 0°; C3-C4-C5-C6 -180°; C5-C6-C7-C8 0° | 0.055